**Conformers of C#C/C=N\C(=O)CCF (computed, gas phase, atoms numbered as in the SMILES, hydrogens last, ±0.1 kcal/mol)**

conformer: shape | relative energy (kcal/mol)
1: C3-N4-C5-O6 -89°; N4-C5-C7-C8 175°; C5-C7-C8-F9 179° | 0.00
2: C3-N4-C5-O6 -86°; N4-C5-C7-C8 -163°; C5-C7-C8-F9 73° | 0.13
3: C3-N4-C5-O6 86°; N4-C5-C7-C8 -158°; C5-C7-C8-F9 74° | 0.55